**Dog cut from silicon, H74Si64, heated, 1.5 ps at each temperature, calculated**

temperature (K): 300, 700, 1100, 1600, 2200
bonds left from before heating: 100%, 100%, 100%, 100%, 100%
pieces: 1, 1, 1, 1, 1
outcome: holds its shape, holds its shape, holds its shape, holds its shape, holds its shape